**Electron affinities of radicals, computed (gas phase, 298.15 K, from a machine-learned potential, ±0.5 kcal/mol)**

radical: anion, electron affinity (kcal/mol)
- [C]#CCOP(=O)(O)OC: [C-]#CCOP(=O)(O)OC, 92.3
- C#CCOP([O])(=O)OC: C#CCOP(=O)([O-])OC, 102.7
- [CH2]C(=O)c1nccnn1: [CH2-]C(=O)c1nccnn1, 51.3
- [O]CC1C=CNC=C1: [O-]CC1C=CNC=C1, 42.6
- OCC1C=C[N]C=C1: OCC1C=C[N-]C=C1, 39.1
- CCCOC[O]: CCCOC[O-], 52.0